Computed isomers of C9H9BO4 (gas phase, 298.15 K, ±3 kJ/mol)

{"isomer": "O=C(CC(=O)c1ccccc1)B(O)O", "relative_enthalpy_kj_per_mol": 0.0}
{"isomer": "C=C/C=C(/C(=O)B(O)O)c1ccco1", "relative_enthalpy_kj_per_mol": 152.6}